**Calculated isomers (gas phase, 298.15 K, ±0.2 kcal/mol)**

C10H18O2

isomer: ΔH relative to the lowest isomer listed (kcal/mol)
C=C[C@H](CC)OC/C=C\CCO: 0.0
C=C[C@H](CC)OC/C=C/CCO: 0.8

C11H14O

C=CC/C=C/O[C@H](C#CC)C=C: 0.0
C=CC/C=C\O[C@H](C#CC)C=C: 0.7

C7H10O2

C=C(C)C(=O)CCC=O: 0.0
C=C[C@H]1C[C@H]1OC(C)=O: 11.7
C=C(C=O)CO/C=C/C: 23.3
C=CO[C@H](C=O)/C=C/C: 26.7